Computed geometry (isolated molecules, Å, at the energy minimum)

47
C14H27N3O2S
N 2.0383 -2.7176 1.7202
H -2.8102 1.5838 -3.1029
C 3.2036 -0.6467 1.2756
H 2.3728 1.0322 2.2963
H -0.6718 -1.8369 -4.1629
H 0.6634 0.0245 -0.0024
H 3.6854 -2.5783 0.4545
H -0.5993 -0.5844 3.9137
H -0.2658 1.6457 -2.0166
H -1.4566 2.4522 1.9321
C -1.2482 0.3138 2.0885
H 0.2974 2.6869 0.0718
H 0.1122 0.9841 3.6322
H 2.2218 -1.8544 -0.2206
N -1.6863 0.4839 -1.0616
C -1.1806 -1.1170 -3.5257
H 1.8307 -3.6525 1.3966
C 2.7993 -1.9971 0.7077
C 0.3556 1.9704 0.8912
H -1.5097 0.0791 -5.2885
C 1.9929 0.1863 1.7128
H -1.8446 -1.6781 -2.8535
C 0.7961 -2.0162 2.0224
C -1.0738 1.6262 1.3258
C -0.1620 0.0476 3.1376
O -3.4938 1.2615 0.4232
C -1.9701 -0.0697 -4.3146
H 3.8431 -0.8301 2.1412
C 1.1072 -0.6553 2.6439
H -2.2241 0.3379 2.5698
H 1.9964 1.1365 -0.2021
H 0.1796 -1.8929 1.1197
C -0.9394 0.8404 -2.2948
H 1.7126 -0.8725 3.5294
S -2.2089 1.6753 -0.0547
O -2.0434 2.9403 -0.7052
H 3.7893 -0.0906 0.5408
H -2.4455 -0.1696 -1.2056
C -1.8541 1.2183 -3.4683
H -3.0015 -0.3745 -4.4757
H -1.2844 -0.5098 1.3752
C 1.2496 0.7861 0.5144
H 0.8289 2.5076 1.7159
H 0.2190 -2.6116 2.7318
N -0.2087 -0.2935 -2.8080
H 0.2838 -0.7916 -2.0792
H -1.3957 2.0204 -4.0414

Structure: O=S(=O)(N[C@@H]1CCCN1)[C@@H]1CC[C@@H]2CCNC[C@@H]2CC1

47
C14H27N3O2S
O 0.9300 2.0862 -1.9808
H -0.1285 0.8896 3.4978
C -1.4997 0.0977 -5.9544
C 0.0184 -1.1012 2.7524
C -0.6006 0.4737 -3.7262
C 1.0392 -0.6416 5.4329
C 1.2982 0.9653 1.9156
C 0.6662 0.2401 3.1017
H -0.5962 1.8851 1.5029
C -1.4661 -0.5001 -4.5329
O 2.1288 0.0461 -1.2168
H 0.3031 0.0405 5.8685
H 0.8189 -1.7761 2.4174
C -0.2183 0.6126 -0.1670
H 1.0290 -2.5885 4.8598
H -1.4021 -1.0649 4.3687
H -0.1417 1.6380 -6.7444
H 1.8961 1.7892 2.3113
H -1.0345 -2.6819 3.7858
H -1.0587 -1.3168 -0.5103
H -0.9943 -1.4815 -4.5320
N 0.1745 -0.2043 -2.7002
H 0.6929 1.9155 -4.3727
N 0.2294 1.0953 -4.7431
H -1.2348 1.2038 -3.2075
C -1.0207 -1.0407 1.6341
H -2.5117 0.2851 -6.3052
H 2.5008 -0.5990 3.8491
H 1.9967 0.3076 1.3923
H -2.4526 -0.6083 -4.0881
H 2.1197 0.9844 4.5146
H -1.7647 -0.2672 1.8502
H -1.1480 1.0196 -0.5737
S 0.9089 0.7170 -1.5509
C 1.6825 0.0262 4.2222
H 0.5388 -1.3651 0.1955
C -0.6887 1.3936 -5.8366
H 0.8541 -0.8523 -3.0823
C -0.4217 -0.8476 0.2379
H -1.0213 -0.5778 -6.6596
H -1.5635 -1.9892 1.6350
H 1.7817 -0.8455 6.2041
C -0.5908 -1.7121 4.0175
C 0.2783 1.5541 0.9384
H 0.6823 2.4474 0.4624
H -1.3553 2.2339 -5.6016
N 0.3461 -1.8863 5.1187

Structure: O=S(=O)(N[C@@H]1CCCN1)[C@@H]1CC[C@@H]2CCNC[C@H]2CC1

47
C14H27N3O2S
C -1.3131 -0.1063 -3.6881
C -0.7266 -1.4861 -5.4639
H -0.0212 2.4213 1.5046
H 2.0612 0.5892 0.2600
H 0.9075 -1.2898 1.3224
C -0.0445 -0.8923 1.6809
C 0.1605 0.0186 2.8899
H 1.4697 -1.3206 3.9386
H 1.6508 1.6578 6.0822
O 1.1874 -1.6155 -1.2752
H -3.1907 -1.1411 -3.2968
N -0.7892 -0.8867 -2.5421
C 1.6245 1.0603 5.1713
C 0.5148 -0.8010 4.1257
H -3.2371 0.0452 -4.6012
C 1.2484 1.3084 0.1328
H 0.4332 0.0847 -4.7288
C 0.0256 0.5948 -0.4501
H 1.5929 2.0312 -0.6044
N -0.5350 -0.1510 -4.8999
H -0.6184 1.3303 -0.9398
C 0.9888 1.9994 1.4738
H 2.1809 0.5960 2.5399
H -1.3639 -0.9740 -0.0295
C 1.2191 1.1058 2.6909
C -0.8102 -0.2252 0.5370
H 0.4022 2.4809 4.1340
H -0.6281 -1.7558 2.0094
O 1.3447 0.4306 -2.6800
H -0.8018 -1.8921 -2.6480
H 2.1329 2.6781 3.8516
H 2.6177 0.6006 5.0430
H -0.4971 -1.4817 -6.5269
H -0.2478 -1.5627 4.2931
C -2.2102 -1.7870 -5.1764
H 1.6730 2.8471 1.5524
H -0.0850 -2.2385 -4.9896
C 1.3370 1.9390 3.9661
H -0.7928 0.5169 3.1059
C -2.6329 -0.7283 -4.1341
H -1.5629 0.4404 0.9656
H -2.3377 -2.8000 -4.7986
N 0.5734 0.0602 5.2991
H -1.4120 0.9207 -3.3430
S 0.5949 -0.4228 -1.8027
H -2.8116 -1.7002 -6.0775
H 0.7287 -0.4988 6.1267

Structure: O=S(=O)(N[C@@H]1CCCN1)[C@@H]1CC[C@H]2CCNC[C@@H]2CC1